## Calculated enthalpies of homolysis (gas phase, 298.15 K, from a machine-learned potential, ±0.02 eV)

### CC(=O)C1CCC(=O)O1

bond	radicals formed	enthalpy of homolysis (eV)
C-C	[CH3] (methyl radical) + O=[C]C1CCC(=O)O1	3.765
C-C	C[C]=O (acetyl radical) + O=C1CC[CH]O1	3.486
C-H	[CH2]C(=O)C1CCC(=O)O1 + [H] (hydrogen atom)	4.146
C-H	CC(=O)[C]1CCC(=O)O1 + [H] (hydrogen atom)	3.682
C-H	CC(=O)C1[CH]CC(=O)O1 + [H] (hydrogen atom)	4.263
C-H	CC(=O)C1C[CH]C(=O)O1 + [H] (hydrogen atom)	4.121

### NC(=O)CC=NCC=O

bond	radicals formed	enthalpy of homolysis (eV)
C-N	[NH2] (amino radical) + O=[C]CC=NCC=O	4.419
C-C	N[C]=O + [CH2]C=NCC=O	3.384
C-C	[CH2]C(N)=O + [CH]=NCC=O	3.893
C-N	[N]=CCC(N)=O + [CH2]C=O	3.030
C-C	[CH2]N=CCC(N)=O + [CH]=O (formyl radical)	3.104
N-H	[NH]C(=O)CC=NCC=O + [H] (hydrogen atom)	4.993
C-H	NC(=O)[CH]C=NCC=O + [H] (hydrogen atom)	3.799
C-H	NC(=O)C[C]=NCC=O + [H] (hydrogen atom)	4.229
C-H	NC(=O)CC=N[CH]C=O + [H] (hydrogen atom)	3.563
C-H	NC(=O)CC=NC[C]=O + [H] (hydrogen atom)	3.922

### OCc1cc(O)n[nH]1

bond	radicals formed	enthalpy of homolysis (eV)
C-O	[OH] (hydroxyl radical) + [CH2]c1cc(O)n[nH]1	3.526
C-C	[CH2]O + Oc1c[c][nH]n1	4.635
C-O	OCc1c[c]n[nH]1 + [OH] (hydroxyl radical)	5.092
O-H	[O]Cc1cc(O)n[nH]1 + [H] (hydrogen atom)	4.569
C-H	O[CH]c1cc(O)n[nH]1 + [H] (hydrogen atom)	3.663
C-H	OCc1[c]c(O)n[nH]1 + [H] (hydrogen atom)	5.280
O-H	[O]c1cc(CO)[nH]n1 + [H] (hydrogen atom)	3.794
N-H	OCC1=CC(O)=N[N]1 + [H] (hydrogen atom)	4.245

### N#CCC1CN1[N+](=O)[O-]

bond	radicals formed	enthalpy of homolysis (eV)
C-C	[C]#N + [CH2]C1CN1[N+](=O)[O-]	5.065
C-C	[CH2]C#N + O=[N+]([O-])N1[CH]C1	3.889
C-H	N#C[CH]C1CN1[N+](=O)[O-] + [H] (hydrogen atom)	4.025
C-H	N#CC[C]1CN1[N+](=O)[O-] + [H] (hydrogen atom)	4.629
C-H	N#CCC1[CH]N1[N+](=O)[O-] + [H] (hydrogen atom)	4.674
N-N	N#CCC1C[N]1 + O=[N+][O-]	1.785

### N#CC1CC(F)CCS1

bond	radicals formed	enthalpy of homolysis (eV)
C-C	[C]#N + FC1C[CH]SCC1	4.809
C-F	N#CC1C[CH]CCS1 + [F] (fluorine atom)	4.947
C-H	N#C[C]1CC(F)CCS1 + [H] (hydrogen atom)	3.725
C-H	N#CC1[CH]C(F)CCS1 + [H] (hydrogen atom)	4.370
C-H	N#CC1C[C](F)CCS1 + [H] (hydrogen atom)	4.278
C-H	N#CC1CC(F)[CH]CS1 + [H] (hydrogen atom)	4.335
C-H	N#CC1CC(F)C[CH]S1 + [H] (hydrogen atom)	4.134

### C#CCC[SiH3]

bond	radicals formed	enthalpy of homolysis (eV)
C-C	[C]#C + [CH2]C[SiH3]	5.299
C-C	C#C[CH2] + [CH2][SiH3]	3.259
C-Si	C#CC[CH2] + [SiH3]	3.727
C-H	[C]#CCC[SiH3] + [H] (hydrogen atom)	5.779
C-H	C#C[CH]C[SiH3] + [H] (hydrogen atom)	3.758
C-H	C#CC[CH][SiH3] + [H] (hydrogen atom)	4.238
Si-H	C#CCC[SiH2] + [H] (hydrogen atom)	4.015

### N#CC1CCCC(F)O1

bond	radicals formed	enthalpy of homolysis (eV)
C-C	[C]#N + FC1CCC[CH]O1	4.973
C-F	N#CC1CCC[CH]O1 + [F] (fluorine atom)	5.130
C-H	N#C[C]1CCCC(F)O1 + [H] (hydrogen atom)	3.858
C-H	N#CC1[CH]CCC(F)O1 + [H] (hydrogen atom)	4.404
C-H	N#CC1C[CH]CC(F)O1 + [H] (hydrogen atom)	4.331
C-H	N#CC1CC[CH]C(F)O1 + [H] (hydrogen atom)	4.389
C-H	N#CC1CCC[C](F)O1 + [H] (hydrogen atom)	4.320

### CCC(O)C(C)O

bond	radicals formed	enthalpy of homolysis (eV)
C-C	[CH3] (methyl radical) + [CH2]C(O)C(C)O	3.903
C-C	[CH2]C (ethyl radical) + CC(O)[CH]O	3.767
C-O	CC[CH]C(C)O + [OH] (hydroxyl radical)	4.223
C-C	CC[CH]O + C[CH]O	3.681
C-C	CCC(O)[CH]O + [CH3] (methyl radical)	3.743
C-O	C[CH]C(O)CC + [OH] (hydroxyl radical)	4.205
C-H	[CH2]CC(O)C(C)O + [H] (hydrogen atom)	4.408
C-H	C[CH]C(O)C(C)O + [H] (hydrogen atom)	4.274
C-H	CC[C](O)C(C)O + [H] (hydrogen atom)	4.056
O-H	CCC([O])C(C)O + [H] (hydrogen atom)	4.580
C-H	CCC(O)[C](C)O + [H] (hydrogen atom)	4.054
C-H	[CH2]C(O)C(O)CC + [H] (hydrogen atom)	4.428
O-H	CCC(O)C(C)[O] + [H] (hydrogen atom)	4.584